## Geometry, computed (gas phase, Å, at the energy minimum)

24
C8H9O6P
C -0.6272 -0.5472 -0.8638
C 1.0197 -0.2460 0.8762
C 0.0415 0.2833 1.7170
O -2.9135 0.0960 -0.3900
H -2.6020 2.6108 -2.4243
O -4.9038 0.7754 -1.5832
C 0.6816 -0.6577 -0.4109
H -0.9096 -0.8657 -1.8561
H 5.0017 -0.0323 1.2425
H 1.4409 -1.0723 -1.0557
P -3.3428 0.7318 -1.7706
C 2.4039 -0.3554 1.4028
C -1.2653 0.4065 1.2745
O -2.8881 2.2304 -1.5898
O -2.8792 0.0841 -2.9887
O 2.7377 -0.0186 2.5124
O 3.2541 -0.8754 0.5044
H 5.1539 -1.4377 0.1499
C -1.5810 -0.0086 -0.0116
C 4.5995 -1.0056 0.9747
H -5.3370 0.1503 -2.1701
H 4.6332 -1.6559 1.8446
H 0.3234 0.5948 2.7119
H -2.0417 0.8150 1.9037

Structure: COC(=O)c1ccc(OP(=O)(O)O)cc1

23
C8H8O6S
H 0.6634 3.0954 4.0279
C 0.5738 0.8171 -1.1042
H -2.0446 -1.5382 0.5066
H 0.8260 4.1614 2.6036
O -1.8073 -4.2097 -2.8458
H 0.2481 -0.3489 -2.8947
S -1.0721 -3.4937 -1.8876
C 0.2169 0.9860 0.2324
C -1.3150 -0.8700 0.0758
O 1.6885 2.8386 0.5151
H -0.9981 0.2846 1.8546
H 1.3030 1.4857 -1.5373
O 0.4630 2.1464 2.2629
H 1.0004 -3.3899 -1.6287
O -1.5555 -1.9971 -2.0419
O 0.4168 -3.4008 -2.3973
C -0.0047 -0.1951 -1.8562
C -0.9390 -1.0195 -1.2491
O -1.0359 -3.8450 -0.5144
C 1.0723 3.1925 3.0293
C 0.8744 2.0856 0.9892
C -0.7262 0.1439 0.8201
H 2.1517 3.0710 3.0396

Structure: COC(=O)c1ccc(OS(=O)(=O)O)cc1

19
C8H8O2S
H -3.1481 -0.2623 -0.2338
H 1.4007 -0.9909 1.5509
H 1.8563 2.5823 -3.0372
C 2.2541 2.0025 -2.2126
S -3.4025 -1.9792 1.9846
H -0.5371 -2.0863 2.6396
H -1.2046 0.8211 -1.3043
C 0.4000 -0.8409 1.1720
H 2.9486 1.2478 -2.5714
C -0.6866 -1.4515 1.7774
O 1.1203 1.3816 -1.5985
H -2.7669 -2.6302 2.9631
O 2.5474 0.4522 -0.1377
C 0.2206 -0.0188 0.0613
C -2.1533 -0.4231 0.1587
C -1.9714 -1.2447 1.2727
H 2.7642 2.6450 -1.5000
C 1.4211 0.6092 -0.5417
C -1.0629 0.1861 -0.4431

Structure: COC(=O)c1ccc(S)cc1

31
C12H18O
H 3.1943 -0.1357 1.4002
H 3.5584 -2.0886 -0.9415
C 2.5524 -1.9582 -0.5419
H -3.6879 -0.2609 1.7582
H 2.1014 1.1453 -1.9698
C -4.2249 0.9465 -0.4543
C -3.1340 0.6722 1.6003
O -3.8769 1.5466 0.7749
C -0.9216 1.3858 0.6341
C 2.3075 0.0764 -1.9357
C 2.2130 -0.4705 -0.5072
C -1.3088 -0.9496 0.9565
H 0.9696 1.9247 -0.1801
C -1.7656 0.3562 1.0537
H -1.9517 -1.7648 1.2651
H -4.8100 0.0358 -0.2905
H 1.5924 -0.4265 -2.5874
H 4.2508 0.0609 -0.0051
H 3.3100 -0.0873 -2.3340
H 0.2799 -2.2625 0.4042
H 3.0779 1.3144 0.4030
C -0.0347 -1.2313 0.4626
C 0.8151 -0.2118 0.0427
H 2.5290 -2.3994 0.4548
H -3.0495 1.1827 2.5591
H -4.8274 1.6659 -1.0005
H -1.2680 2.4095 0.6885
C 0.3404 1.1041 0.1377
C 3.2446 0.2383 0.3774
H -3.3400 0.6933 -1.0435
H 1.8644 -2.5113 -1.1816

Structure: COCc1ccc(C(C)(C)C)cc1

21
C9H10O2
C 0.8292 -0.1227 -1.2534
O 0.4442 1.2592 2.1400
H -2.5936 -1.5442 -0.1939
C 1.1136 1.0708 0.9207
C -0.9218 -0.3272 0.3918
H -2.8537 -2.6660 -2.2491
O -1.5242 -2.6395 -3.7591
H -1.3161 -0.0870 1.3669
H 1.7906 0.2794 -1.5475
C -1.6313 -1.1421 -0.4856
H 1.2859 2.0382 0.4307
C 1.1913 2.0782 3.0106
H 0.6169 2.1870 3.9252
C -1.8863 -2.3146 -2.6508
H 2.0981 0.6170 1.0958
C -1.1151 -1.4478 -1.7399
C 0.3116 0.1862 0.0098
H 1.3622 3.0652 2.5711
H 2.1590 1.6244 3.2434
C 0.1259 -0.9333 -2.1244
H 0.5135 -1.1813 -3.1022

Structure: COCc1ccc(C=O)cc1